Calculated enthalpies of isomers (isolated molecules, 298.15 K, ±0.9 kJ/mol)

C7H7NO2:

| isomer | ΔH relative to the lowest isomer listed (kJ/mol) |
| --- | --- |
| N#C/C=C\C(=O)C[C@H]1CO1 | 7.0 |
| N#C/C=C/C(=O)C[C@H]1CO1 | 0.0 |

C7H8FN5O2:

| isomer | ΔH relative to the lowest isomer listed (kJ/mol) |
| --- | --- |
| CC(=O)Nc1nc(F)nc(N)c1/C=N\O | 16.9 |
| CC(=O)Nc1nc(F)nc(N)c1/C=N/O | 0.0 |